# Computed isomers (gas phase, 298.15 K)

## C7H12OS (±1.7 kJ/mol)

| isomer | relative enthalpy (kJ/mol) |
| --- | --- |
| CC(=O)C[C@@H]1CC[C@@H]1S | 0 |
| S[C@@H]1CC[C@@H]([C@@H]2CO2)C1 | 50 |
| C[S@@](=O)[C@H]1[C@@H]2CCC[C@@H]21 | 72 |
| C=C[C@@H]1CC[C@H]1[S@](C)=O | 125 |
| COC/C(=C/S)C1CC1 | 129 |
| C/C(=C/[S@@](C)=O)C1CC1 | 141 |

## C10H16O3 (±1 kJ/mol)

| isomer | relative enthalpy (kJ/mol) |
| --- | --- |
| CC(C)(C)C/C=C/C(=O)CC(=O)O | 0 |
| CC(C)(C)C/C=C\C(=O)CC(=O)O | 9 |

## C10H13N (±2 kJ/mol)

| isomer | relative enthalpy (kJ/mol) |
| --- | --- |
| CCC/N=C/c1ccccc1 | 0 |
| CC/C=C(\C)c1ccncc1 | 15 |
| CCc1cnccc1C1CC1 | 49 |
| NCc1ccc(C2CC2)cc1 | 52 |
| NCc1ccccc1C1CC1 | 55 |
| C=CCC1=CCC[C@@H]1CC#N | 78 |